# Vibrations (calculated, gas phase, harmonic)

## C=Cc1cccc(S(C)(=O)=O)c1C(C)=O, C11H12O3S

Frequencies (harmonic, cm-1): 54, 78, 96, 103, 122, 144, 150, 172, 208, 219, 240, 253, 283, 315, 348, 371, 402, 461, 476, 531, 537, 556, 592, 625, 639, 686, 759, 769, 782, 830, 865, 945, 951, 982, 983, 992, 1006, 1021, 1044, 1049, 1077, 1128, 1159, 1187, 1205, 1274, 1285, 1307, 1338, 1357, 1371, 1393, 1444, 1457, 1468, 1471, 1475, 1480, 1492, 1604, 1635, 1679, 1755, 3047, 3056, 3126, 3153, 3162, 3164, 3165, 3176, 3190, 3204, 3217, 3247
Zero-point energy: 548 kJ/mol
Entropy at 298.15 K (vibrations below 60 cm^-1 counted as 60): 507.3 J/(mol K)
Rotational constants (GHz): 0.896, 0.463, 0.349

## C=C(C)C(=O)CC1CC1, C8H12O

Frequencies (harmonic, cm-1): 49, 53, 93, 137, 173, 262, 308, 329, 368, 392, 471, 580, 599, 709, 778, 793, 820, 862, 911, 940, 949, 969, 999, 1025, 1051, 1071, 1075, 1094, 1133, 1158, 1200, 1232, 1270, 1304, 1379, 1416, 1435, 1449, 1466, 1477, 1480, 1498, 1522, 1684, 1735, 3027, 3050, 3069, 3120, 3139, 3141, 3147, 3155, 3185, 3228, 3242, 3245
Zero-point energy: 475 kJ/mol
Entropy at 298.15 K (vibrations below 60 cm^-1 counted as 60): 409.4 J/(mol K)
Rotational constants (GHz): 3.840, 0.859, 0.749

## CC(=O)CC(=O)OCF, C5H7FO3

Frequencies (harmonic, cm-1): 27, 59, 67, 103, 107, 166, 298, 324, 398, 461, 522, 577, 638, 755, 834, 864, 892, 988, 1044, 1079, 1111, 1176, 1193, 1201, 1286, 1321, 1351, 1401, 1452, 1465, 1475, 1486, 1521, 1784, 1836, 3048, 3075, 3110, 3118, 3132, 3168, 3187
Zero-point energy: 318 kJ/mol
Entropy at 298.15 K (vibrations below 60 cm^-1 counted as 60): 416.3 J/(mol K)
Rotational constants (GHz): 4.030, 0.803, 0.774

## COC(=O)[C@H](C)CS, C5H10O2S

Frequencies (harmonic, cm-1): 39, 100, 136, 157, 186, 209, 233, 273, 294, 346, 386, 472, 625, 743, 765, 799, 857, 933, 982, 1030, 1081, 1093, 1157, 1186, 1209, 1225, 1265, 1282, 1343, 1404, 1414, 1463, 1480, 1497, 1505, 1508, 1514, 1786, 2712, 3043, 3067, 3071, 3082, 3121, 3131, 3132, 3149, 3182
Zero-point energy: 387 kJ/mol
Entropy at 298.15 K (vibrations below 60 cm^-1 counted as 60): 407.9 J/(mol K)
Rotational constants (GHz): 2.448, 1.109, 0.876

## Oc1nc(Cc2ccccc2)cs1, C10H9NOS

Frequencies (harmonic, cm-1): 16, 40, 54, 176, 224, 258, 290, 352, 406, 407, 410, 471, 549, 567, 596, 621, 629, 694, 710, 721, 729, 778, 840, 856, 863, 928, 941, 985, 989, 1004, 1019, 1050, 1098, 1149, 1164, 1174, 1199, 1202, 1229, 1327, 1336, 1346, 1365, 1418, 1480, 1488, 1533, 1569, 1589, 1634, 1653, 3050, 3104, 3168, 3179, 3188, 3196, 3207, 3258, 3790
Zero-point energy: 444 kJ/mol
Entropy at 298.15 K (vibrations below 60 cm^-1 counted as 60): 436.5 J/(mol K)
Rotational constants (GHz): 1.556, 0.385, 0.348